Computed reaction enthalpies from bond strengths (isolated molecules, 298.15 K, bond dissociation enthalpies in kJ/mol, ±3 kJ/mol)

COC(O)(CS)NC(C)=O + hydrogen, [H][H] -> CC(=O)NC(O)CS + methanol, CO; broken C-O in COC(O)(CS)NC(C)=O 365.7, H-H in hydrogen, [H][H] 435.4; formed C-H in CC(=O)NC(O)CS 375.2, O-H in methanol, CO 438.1; ΔH 801.1 - 813.3 = -12.2 kJ/mol

COC(O)(C[N+](=O)[O-])c1ccc(C(F)(F)F)cc1 + hydrogen, [H][H] -> COC(O)(C[N+](=O)[O-])c1ccccc1 + fluoroform, FC(F)F; broken C-C in COC(O)(C[N+](=O)[O-])c1ccc(C(F)(F)F)cc1 461.3, H-H in hydrogen, [H][H] 435.4; formed C-H in COC(O)(C[N+](=O)[O-])c1ccccc1 472.9, C-H in fluoroform, FC(F)F 446.1; ΔH 896.7 - 919.0 = -22.3 kJ/mol

COC(O)(Cc1ccc(F)cc1)C(C)(C)C + hydrogen peroxide, OO -> COC(O)(Cc1ccc(F)cc1)C(C)(C)O + methanol, CO; broken C-C in COC(O)(Cc1ccc(F)cc1)C(C)(C)C 346.3, O-O in hydrogen peroxide, OO 209.5; formed C-O in COC(O)(Cc1ccc(F)cc1)C(C)(C)O 401.3, C-O in methanol, CO 384.1; ΔH 555.8 - 785.4 = -229.6 kJ/mol

COC(O)(Cc1ccc(F)cc1)[Si](C)(C)C + methane, C -> COC(Cc1ccc(F)cc1)(OC)[Si](C)(C)C + hydrogen, [H][H]; broken O-H in COC(O)(Cc1ccc(F)cc1)[Si](C)(C)C 373.8, C-H in methane, C 438.0; formed O-C in COC(Cc1ccc(F)cc1)(OC)[Si](C)(C)C 274.0, H-H in hydrogen, [H][H] 435.4; ΔH 811.8 - 709.4 = 102.4 kJ/mol